Acidities, calculated (gas phase, 298.15 K, machine-learned potential, ±0.5 kcal/mol)

CC(C)C1CCCC1S(C)(=O)=O

ion formed	atom	deprotonation enthalpy (kcal/mol)
[CH2-]S(=O)(=O)C1CCCC1C(C)C	C	365.6
CC(C)C1CCC[C-]1S(C)(=O)=O	C	368.5

CC1CCCC1C#N

ion formed	atom	deprotonation enthalpy (kcal/mol)
CC1CCC[C-]1C#N	C	374.8

CC1CCCC1C(N)=O

ion formed	atom	deprotonation enthalpy (kcal/mol)
CC1CCCC1C([NH-])=O	N	359.1
CC1CCC[C-]1C(N)=O	C	373.6